**Isomers, computed (isolated molecules, 298.15 K)**

C7H12N2O (±0.2 kcal/mol):

isomer: ΔH relative to the lowest isomer listed (kcal/mol)
CN(C)/C=C\[C@@H](O)CC#N: 2.6
CN(C)/C=C/[C@@H](O)CC#N: 0.0

C11H9NO3 (±0.7 kcal/mol):

C#CC[C@@H]1O[C@H]1c1ccc([N+](=O)[O-])cc1: 133.4
CC#C[C@@H]1O[C@@H]1c1ccc([N+](=O)[O-])cc1: 131.3
C#CC/C(O)=C/c1ccc([N+](=O)[O-])cc1: 116.6
CC#CCC(=O)c1ccc([N+](=O)[O-])cc1: 106.4
C=CC(=C=O)Cc1ccc([N+](=O)[O-])cc1: 99.6
C=C(/C=C/C=O)c1ccc([N+](=O)[O-])cc1: 95.4
N#Cc1ccc([C@@H](O)C(=O)CC=O)cc1: 23.9
N#Cc1ccc(CC(=O)[C@@H](O)C=O)cc1: 22.6
N#Cc1ccc([C@@H](O)/C=C\C(=O)O)cc1: 13.9
CC(=O)OCC(=O)c1ccc(C#N)cc1: 8.4
N#Cc1ccc(/C=C(\O)CC(=O)O)cc1: 4.4
N#Cc1ccc(CC(=O)CC(=O)O)cc1: 0.0

C14H18FNO3S (±0.3 kcal/mol):

O=S(=O)(N[C@@H]1COc2ccccc2C1)[C@@H]1CC[C@H](F)C1: 0.8
O=S(=O)(N[C@@H]1COc2ccccc2C1)[C@H]1CC[C@@H](F)C1: 0.8
O=S(=O)(N[C@@H]1COc2ccccc2C1)[C@H]1CC[C@H](F)C1: 0.3
O=S(=O)(N[C@@H]1COc2ccccc2C1)[C@@H]1CC[C@@H](F)C1: 0.0